Distorted molecules, calculated positions (Å), displacements from the relaxed shape (Å), forces (eV/Å, ±0.009) and work on the way back, half of force times distance (eV). Atoms in the order of the SMILES, hydrogens last

CC(=O)CC(=O)CCC(=O)c1cccs1:

{"atoms": ["C", "C", "O", "C", "C", "O", "C", "C", "C", "O", "C", "C", "C", "C", "S", "H", "H", "H", "H", "H", "H", "H", "H", "H", "H", "H", "H"],
 "positions": [[-3.022, 2.054, 3.122], [-2.59, 0.682, 2.703], [-2.346, -0.211, 3.497], [-2.449, 0.495, 1.151], [-0.995, 0.755, 0.819], [-0.653, 1.825, 0.265], [0.044, -0.248, 1.275], [1.176, -0.302, 0.288], [0.632, -0.875, -1.086], [-0.526, -1.071, -1.238], [1.598, -1.079, -2.178], [2.936, -0.796, -2.242], [3.494, -1.099, -3.455], [2.562, -1.6, -4.306], [0.988, -1.673, -3.684], [-2.357, 2.815, 2.632], [-2.962, 2.176, 4.198], [-4.037, 2.292, 2.738], [-2.619, -0.571, 0.942], [-3.079, 1.142, 0.638], [0.472, 0.091, 2.262], [-0.44, -1.231, 1.423], [1.969, -0.948, 0.621], [1.581, 0.643, 0.077], [3.453, -0.411, -1.334], [4.571, -0.983, -3.703], [2.748, -1.89, -5.363]],
 "displacements": [[-0.004, -0.022, 0.012], [0.02, -0.009, 0.013], [0.037, -0.014, 0.017], [-0.014, 0.02, -0.043], [-0.006, -0.02, -0.024], [0.023, 0.013, -0.038], [-0.009, -0.008, 0.007], [0.013, 0.029, 0.049], [0.01, -0.018, -0.012], [0.036, 0.04, -0.028], [0.027, -0.028, -0.003], [0.016, -0.006, -0.031], [-0.006, 0.005, 0.009], [-0.012, -0.004, 0.04], [-0.022, 0.007, -0.012], [0.008, 0.005, -0.005], [0.019, 0.009, 0.008], [-0.007, 0.017, -0.017], [0.036, -0.008, -0.017], [-0.013, -0.01, 0.016], [0.016, -0.006, 0.036], [-0.026, -0.024, -0.013], [0.003, 0.037, 0.04], [-0.016, -0.011, 0.017], [-0.015, -0.026, 0.041], [0.028, -0.012, 0.0], [0.008, 0.024, -0.001]],
 "forces": [[0.211, 1.043, -0.634], [-0.096, -0.509, -0.299], [-0.092, 0.635, -0.764], [1.55, -1.951, 2.005], [0.584, 2.699, -0.922], [-0.685, -2.325, 1.128], [-0.006, 0.066, 0.914], [-0.974, -1.921, -1.519], [2.894, 1.175, 1.31], [-2.504, -0.585, -0.273], [-0.946, 0.057, 0.077], [-0.192, 0.655, 3.056], [2.047, -0.148, -1.248], [0.166, -0.492, -2.477], [0.424, 0.06, 0.501], [-0.452, -0.668, 0.365], [-0.146, -0.073, 0.02], [0.515, -0.311, 0.318], [-0.274, 0.425, -0.025], [-0.994, 1.072, -0.966], [-0.679, -0.288, -0.806], [0.383, 0.476, -0.01], [0.372, -0.283, 0.229], [0.48, 1.386, -0.131], [-0.283, -0.306, -1.036], [-1.081, -0.093, 0.153], [-0.219, 0.203, 1.033]],
 "work": [[0.016], [0.001], [0.013], [0.073], [0.018], [0.044], [-0.003], [0.071], [0.004], [0.053], [0.014], [0.051], [0.012], [0.05], [0.007], [0.004], [0.002], [0.007], [0.006], [0.007], [0.019], [0.011], [0.0], [0.013], [0.015], [0.015], [-0.001]]}

Sum of the work: 0.521 eV. Energy above the relaxed shape: 0.522 eV

CC(=O)/C=C\C=N\CCO:

{"atoms": ["C", "C", "O", "C", "C", "C", "N", "C", "C", "O", "H", "H", "H", "H", "H", "H", "H", "H", "H", "H", "H"],
 "positions": [[-1.472, -3.305, 2.14], [-0.932, -2.095, 1.266], [0.252, -2.562, 0.942], [-1.744, -0.994, 1.212], [-1.194, 0.002, 0.226], [-0.033, -0.004, -0.254], [0.26, 1.098, -0.97], [1.593, 1.122, -1.79], [2.266, 2.723, -1.493], [1.224, 3.972, -1.877], [-1.875, -2.696, 3.106], [-2.632, -3.58, 1.571], [-1.139, -4.027, 2.227], [-2.635, -0.906, 1.761], [-1.774, 0.911, 0.382], [0.838, -0.747, -0.396], [2.193, 0.645, -1.394], [1.232, 1.447, -2.838], [2.982, 2.974, -2.008], [2.375, 2.748, -0.183], [0.498, 3.525, -1.428]],
 "displacements": [[0.126, -0.009, -0.021], [-0.052, 0.168, -0.069], [0.014, -0.102, 0.043], [-0.108, 0.01, 0.114], [0.041, -0.044, -0.133], [-0.052, -0.181, 0.123], [0.031, -0.158, 0.057], [0.107, -0.244, -0.044], [0.163, 0.007, -0.071], [-0.004, 0.203, -0.111], [-0.001, 0.179, -0.023], [-0.109, 0.009, -0.092], [-0.176, 0.137, -0.074], [-0.029, 0.04, 0.185], [0.116, 0.007, 0.109], [0.11, -0.1, -0.044], [0.014, 0.093, 0.11], [-0.028, 0.109, -0.025], [-0.034, 0.118, -0.011], [0.017, -0.004, 0.175], [0.136, 0.011, 0.005]],
 "forces": [[-17.001, 24.595, -2.867], [4.317, -9.999, 3.093], [-2.478, 3.903, -0.886], [3.434, 4.417, -5.345], [-11.176, -1.982, 9.298], [11.462, 1.223, -7.15], [1.32, 0.142, -0.81], [-12.647, 13.898, -5.152], [-10.567, -1.78, 8.503], [2.167, -3.864, 1.14], [0.99, -2.118, -1.62], [2.942, 0.704, 1.662], [11.194, -20.915, 2.653], [-0.888, 0.121, 0.33], [0.337, 0.217, -1.287], [-2.279, 0.24, 1.199], [10.585, -9.411, 5.235], [1.087, -2.104, 1.22], [7.766, 1.99, -4.988], [0.096, 0.221, -4.13], [-0.66, 0.5, -0.097]],
 "work": [[1.152], [1.059], [0.235], [0.468], [0.804], [0.848], [0.014], [2.259], [1.169], [0.46], [0.171], [0.234], [2.516], [-0.046], [0.05], [0.164], [0.076], [0.145], [-0.013], [0.361], [0.042]]}

Sum of the work: 12.168 eV. Energy above the relaxed shape: 11.933 eV